Calculated positions (bohr), relaxed molecules. Atoms in no particular order

atom  x (bohr)  y (bohr)  z (bohr)
H1    2.163     2.744     -2.150
H2    -7.508    1.231     0.524
H3    -0.469    -1.094    3.787
H4    2.294     -1.427    -4.712
C5    -4.138    -0.077    2.398
Br6   -1.409    -4.794    -0.447
H7    5.376     -1.908    -3.527
H8    -4.636    0.986     4.092
H9    3.614     -4.309    1.670
H10   -5.312    -0.150    -1.517
H11   -0.596    1.849     2.244
C12   3.315     1.756     -0.755
C13   4.109     -2.317    1.496
C14   2.634     -1.062    -0.638
H15   3.060     -4.281    -3.165
H16   3.071     2.692     1.062
H17   -1.149    -0.384    -1.895
C18   3.377     -2.250    -3.162
H19   -2.939    7.453     -1.505
C20   -1.265    -0.102    2.166
C21   -4.528    3.595     -0.535
C22   -0.244    -1.247    -0.260
H23   3.763     -1.398    3.305
H24   5.291     1.954     -1.300
H25   6.129     -2.192    1.104
C26   -5.493    1.090     0.121
H27   -4.843    -1.995    2.648
C28   -3.665    5.642     -1.044

Bonds of each atom but hydrogen, with their lengths:
C5: H8 2.061, C20 2.882, C26 2.895, H27 2.059
Br6: C22 3.738
C12: H1 2.061, C14 2.901, H16 2.058, H24 2.059
C13: H9 2.060, C14 2.882, H23 2.058, H25 2.061
C14: C12 2.901, C13 2.882, C18 2.887, C22 2.909
C18: H4 2.062, H7 2.061, C14 2.887, H15 2.056
C20: H3 2.060, C5 2.882, H11 2.064, C22 2.870
C21: C26 2.763, C28 2.279
C22: Br6 3.738, C14 2.909, H17 2.058, C20 2.870
C26: H2 2.060, C5 2.895, H10 2.062, C21 2.763
C28: H19 2.005, C21 2.279

Triple bond: C21#C28

C22 [C@H]: H17, Br6, C14 anticlockwise seen from C20

SMILES: C#CCCC[C@H](Br)C(C)(C)C

Atoms in the order of the SMILES: C28, C21, C26, C5, C20, C22, Br6, C14, C13, C12, C18

---

atom  x (bohr)  y (bohr)  z (bohr)
S1    -4.350    -0.229    4.236
C2    1.990     -0.988    -0.162
H3    -0.112    -1.700    4.336
H4    -5.348    0.806     2.155
N5    1.716     1.030     -3.961
H6    2.943     1.771     -5.211
H7    3.107     -2.140    1.110
C8    -0.549    -0.307    0.631
H9    -1.822    0.549     -0.723
N10   3.083     -0.412    -2.254
C11   -1.366    -0.817    2.979
H12   0.706     2.434     -3.139

Bonds of each atom but hydrogen, with their lengths:
S1: H4 2.529, C11 3.291
C2: H7 2.048, C8 2.746, N10 2.430
N5: H6 1.902, N10 2.620, H12 1.915
C8: C2 2.746, H9 2.046, C11 2.538
N10: C2 2.430, N5 2.620
C11: S1 3.291, H3 2.048, C8 2.538

Double bonds: C2=N10, C8=C11

N10=C2 Z: N5 and C8 on the same side
C8=C11 E: C2 and S1 on opposite sides

SMILES: N/N=C\C=C\S

Atoms in the order of the SMILES: N5, N10, C2, C8, C11, S1